Conformers (computed, isolated molecules, atoms numbered as in the SMILES, hydrogens last, from a machine-learned potential, ±0.004 eV)

COC(=O)c1ccno1:

conformer: shape | relative energy (eV)
1: C1-O2-C3-O4 0°; O2-C3-C5-C6 180° | 0.000
2: C1-O2-C3-O4 0°; O2-C3-C5-C6 0° | 0.022
3: C1-O2-C3-O4 0°; O2-C3-C5-C6 -1° | 0.068

COCc1cc(-c2ccc(C#N)cc2)on1:

1: C1-O2-C3-C4 70°; O2-C3-C4-C5 52°; C5-C6-C7-C8 -2° | 0.000
2: C1-O2-C3-C4 -179°; O2-C3-C4-C5 44°; C5-C6-C7-C8 177° | 0.022
3: C1-O2-C3-C4 -70°; O2-C3-C4-C5 83°; C5-C6-C7-C8 6° | 0.098